Calculated heats of reaction (isolated molecules, 298.15 K, ±3 kJ/mol)

reaction: type | reaction enthalpy (kJ/mol)
CC(C)C1CCNCC1C#N + chlorine, ClCl = CC(C)C1CCNCC1(Cl)C#N + hydrogen chloride, Cl: chlorination of a saturated carbon | -104
CC(C)C1CCNCC1N(N)C=NO + chlorine, ClCl = CC(C)C1(Cl)CCNCC1N(N)C=NO + hydrogen chloride, Cl: chlorination of a saturated carbon | -124
CC(C)C1CCOCO1 + chlorine, ClCl = CC(C)C1OCOCC1Cl + hydrogen chloride, Cl: chlorination of a saturated carbon | -127
CC(C)C1CCS1 + methane, C = CC1CCS1 + propane, CCC: exchange of groups with methane | 23